Conformers (computed, gas phase, atoms numbered as in the SMILES, hydrogens last, from a machine-learned potential, ±0.1 kcal/mol)

CCc1ccccc1SC:

conformer: shape, energy above the lowest (kcal/mol)
- 1: C1-C2-C3-C4 94°; C7-C8-S9-C10 93°, 0.00
- 2: C1-C2-C3-C4 -1°; C7-C8-S9-C10 95°, 1.05

CNc1cnccc1S(C)(=O)=O:

- 1: C1-N2-C3-C4 -11°; C7-C8-S9-C10 -104°; hydrogen bond N2-H···O12 2.02 Å, 0.00
- 2: C1-N2-C3-C4 98°; C7-C8-S9-C10 118°, 6.72

N[C@H]1CN(CO)[C@H]2[C@H]1CCC[C@@H]2/C=C\[C@H]1CCSCNC1:

- 1: H22-N1-C2-C3 -44°; C3-N4-C5-O6 61°; N4-C5-O6-H29 -179°; C11-C12-C13-C14 144°; C13-C14-C15-C16 124°; N4 on C7 equatorial; C2 on C8 equatorial; C13 on C12 equatorial; hydrogen bond N1-H···O6 2.20 Å, 0.00
- 2: H22-N1-C2-C3 176°; C3-N4-C5-O6 66°; N4-C5-O6-H29 -73°; C11-C12-C13-C14 -34°; C13-C14-C15-C16 160°; N4 on C7 equatorial; C2 on C8 equatorial; C13 on C12 equatorial; hydrogen bond N20-H···O6 2.18 Å, 1.17
- 3: H22-N1-C2-C3 -45°; C3-N4-C5-O6 63°; N4-C5-O6-H29 -84°; C11-C12-C13-C14 132°; C13-C14-C15-C16 -124°; N4 on C7 equatorial; C2 on C8 equatorial; C13 on C12 equatorial, 1.84
- 4: H22-N1-C2-C3 56°; C3-N4-C5-O6 64°; N4-C5-O6-H29 98°; C11-C12-C13-C14 -65°; C13-C14-C15-C16 130°; N4 on C7 equatorial; C2 on C8 equatorial; C13 on C12 equatorial, 1.92
- 5: H22-N1-C2-C3 61°; C3-N4-C5-O6 -179°; N4-C5-O6-H29 36°; C11-C12-C13-C14 125°; C13-C14-C15-C16 -69°; N4 on C7 equatorial; C2 on C8 equatorial; C13 on C12 equatorial, 3.89

N[C@H]1CN(CO)[C@H]2[C@@H]1CCC[C@@H]2/C=C/[C@H]1CCSCNC1:

- 1: H22-N1-C2-C3 179°; C3-N4-C5-O6 -73°; N4-C5-O6-H29 -52°; C11-C12-C13-C14 122°; C13-C14-C15-C16 122°; N4 on C7 equatorial; C2 on C8 axial; C13 on C12 equatorial, 0.00
- 2: H22-N1-C2-C3 67°; C3-N4-C5-O6 68°; N4-C5-O6-H29 -77°; C11-C12-C13-C14 -9°; C13-C14-C15-C16 -17°; N4 on C7 equatorial; C2 on C8 axial; C13 on C12 equatorial, 0.88
- 3: H22-N1-C2-C3 75°; C3-N4-C5-O6 76°; N4-C5-O6-H29 -38°; C11-C12-C13-C14 127°; C13-C14-C15-C16 -4°; hydrogen bond O6-H···N1 1.93 Å, 1.68
- 4: H22-N1-C2-C3 -179°; C3-N4-C5-O6 -168°; N4-C5-O6-H29 49°; C11-C12-C13-C14 -16°; C13-C14-C15-C16 -22°; N4 on C7 equatorial; C2 on C8 axial; C13 on C12 equatorial, 2.03
- 5: H22-N1-C2-C3 -52°; C3-N4-C5-O6 -70°; N4-C5-O6-H29 -51°; C11-C12-C13-C14 17°; C13-C14-C15-C16 -112°, 3.42

N[C@H]1CN(CO)[C@H]2[C@@H]1CCC[C@@H]2/C=C\[C@H]1CCSCNC1:

- 1: H22-N1-C2-C3 -51°; C3-N4-C5-O6 -172°; N4-C5-O6-H29 30°; C11-C12-C13-C14 138°; C13-C14-C15-C16 128°; N4 on C7 equatorial; C2 on C8 axial; C13 on C12 equatorial, 0.00
- 2: H22-N1-C2-C3 176°; C3-N4-C5-O6 -67°; N4-C5-O6-H29 -52°; C11-C12-C13-C14 -59°; C13-C14-C15-C16 109°; N4 on C7 equatorial; C2 on C8 axial; C13 on C12 equatorial, 6.04
- 3: H22-N1-C2-C3 176°; C3-N4-C5-O6 -66°; N4-C5-O6-H29 -51°; C11-C12-C13-C14 -8°; C13-C14-C15-C16 106°; N4 on C7 equatorial; C2 on C8 axial; C13 on C12 equatorial, 6.55
- 4: H22-N1-C2-C3 60°; C3-N4-C5-O6 -68°; N4-C5-O6-H29 -54°; C11-C12-C13-C14 -67°; C13-C14-C15-C16 121°, 8.25

N[C@H]1CN(CO)[C@H]2[C@@H]1CCC[C@@H]2/C=C\[C@@H]1CCSCNC1:

- 1: H22-N1-C2-C3 64°; C3-N4-C5-O6 -69°; N4-C5-O6-H29 -51°; C11-C12-C13-C14 166°; C13-C14-C15-C16 -125°; N4 on C7 axial; C2 on C8 equatorial; C13 on C12 axial, 0.00
- 2: H22-N1-C2-C3 -174°; C3-N4-C5-O6 -69°; N4-C5-O6-H29 -50°; C11-C12-C13-C14 158°; C13-C14-C15-C16 -122°; N4 on C7 axial; C2 on C8 equatorial; C13 on C12 axial, 1.75
- 3: H22-N1-C2-C3 176°; C3-N4-C5-O6 -75°; N4-C5-O6-H29 -51°; C11-C12-C13-C14 128°; C13-C14-C15-C16 -91°, 3.98
- 4: H22-N1-C2-C3 -166°; C3-N4-C5-O6 65°; N4-C5-O6-H29 175°; C11-C12-C13-C14 133°; C13-C14-C15-C16 -99°; hydrogen bond N1-H···O6 2.11 Å, 4.08
- 5: H22-N1-C2-C3 -68°; C3-N4-C5-O6 67°; N4-C5-O6-H29 -75°; C11-C12-C13-C14 124°; C13-C14-C15-C16 -138°, 4.53